Computed tautomers (isolated molecules, 298.15 K, machine-learned potential, ±0.02 eV)

tautomer A: tautomer B | ΔH (A to B) (eV) | ΔG (A to B) (eV)
- OCC1(F)CSCC1NN=CNO: OCC1(F)CSCC1NNC=NO | -0.274 | -0.273
- O=NCNNC1CSCC1(F)CO: OCC1(F)CSCC1NNC=NO | -0.958 | -0.949